# Geometry (calculated, gas phase, Å, at the energy minimum)

22
C9H9ClO3
H 1.757 1.396 -0.860
O -3.051 1.609 0.766
C -1.282 1.352 -0.701
H -1.407 1.684 2.029
C 2.568 -1.673 0.291
H -1.368 -0.307 -2.054
C 0.384 -1.689 -0.688
H 3.608 0.200 0.275
O -0.879 2.435 -0.397
H -0.519 -2.224 -0.953
H -3.023 1.989 2.714
H 1.330 -3.417 0.186
C -0.631 0.397 -1.675
Cl 3.860 -2.506 1.087
H -2.542 0.321 2.306
C -2.449 1.370 2.030
C 2.703 -0.321 0.002
C 1.665 0.341 -0.640
C 0.499 -0.337 -0.994
O -2.386 0.746 -0.177
H -0.255 1.000 -2.500
C 1.416 -2.366 -0.048
SMILES: COOC(=O)Cc1ccc(Cl)cc1